Calculated reaction enthalpies from bond strengths (isolated molecules, 298.15 K, bond dissociation enthalpies in kJ/mol, ±2 kJ/mol)

COC(=O)CC=NCBr + C -> CCC(=O)OC + C=NCBr; broken C-C in COC(=O)CC=NCBr 365.9, C-H in C 438.0; formed C-C in CCC(=O)OC 362.2, C-H in C=NCBr 411.2; ΔH 803.9 - 773.4 = 30.5 kJ/mol

COC(=O)CC=NCC(C)C + N -> CC(C)CN=CCN + COC=O; broken C-C in COC(=O)CC=NCC(C)C 341.5, N-H in N 448.6; formed C-N in CC(C)CN=CCN 312.2, C-H in COC=O 415.9; ΔH 790.1 - 728.1 = 62.0 kJ/mol

COC(=O)CC=NCC=O + OO -> COC(=O)O + O=CCN=CCO; broken C-C in COC(=O)CC=NCC=O 341.5, O-O in OO 209.5; formed C-O in COC(=O)O 468.3, C-O in O=CCN=CCO 352.9; ΔH 551.0 - 821.2 = -270.2 kJ/mol

COC(=O)CC=NCCO + N -> NCCO + COC(=O)CC=N; broken C-N in COC(=O)CC=NCCO 326.0, N-H in N 448.6; formed C-N in NCCO 368.7, N-H in COC(=O)CC=N 378.8; ΔH 774.6 - 747.5 = 27.1 kJ/mol